# Geometry and vibrations (calculated, isolated molecules, Å, at the energy minimum)

## S[C@@H]1C[C@@H]1/C=C/Oc1ccccc1, C11H12OS

Frequencies (harmonic, cm-1): 22, 44, 56, 74, 154, 211, 223, 237, 297, 306, 320, 421, 456, 480, 515, 541, 613, 624, 680, 704, 769, 817, 836, 838, 846, 878, 905, 911, 940, 957, 981, 999, 1017, 1042, 1045, 1072, 1096, 1098, 1132, 1142, 1171, 1188, 1194, 1233, 1265, 1276, 1323, 1325, 1340, 1354, 1424, 1489, 1492, 1530, 1639, 1648, 1726, 2690, 3144, 3154, 3157, 3175, 3184, 3192, 3192, 3204, 3209, 3214, 3239
Zero-point energy: 125.3 kcal/mol
Entropy at 298.15 K (vibrations below 60 cm^-1 counted as 60): 467.2 J/(mol K)
Rotational constants (GHz): 2.353, 0.237, 0.219

25
S[C@@H]1C[C@@H]1/C=C/Oc1ccccc1 C11H12OS
S 2.806 0.735 -3.831
C 1.427 1.794 -3.457
C 1.620 2.808 -2.365
C 0.659 1.668 -2.155
C 0.963 0.605 -1.184
C 0.004 -0.047 -0.530
O 0.300 -1.105 0.289
C -0.493 -1.275 1.395
C -1.171 -0.228 2.007
C -1.939 -0.486 3.141
C -2.020 -1.770 3.663
C -1.322 -2.806 3.047
C -0.561 -2.565 1.913
H 2.110 -0.393 -4.019
H 0.853 2.111 -4.315
H 2.550 2.761 -1.818
H 1.222 3.799 -2.520
H -0.392 1.913 -2.246
H 1.997 0.334 -1.014
H -1.052 0.170 -0.645
H -1.086 0.777 1.620
H -2.465 0.327 3.618
H -2.614 -1.962 4.544
H -1.377 -3.809 3.447
H -0.018 -3.357 1.417

## S[C@@H]1C[C@H]1/C=C/Oc1ccccc1, C11H12OS

Frequencies (harmonic, cm-1): 25, 38, 60, 91, 144, 192, 223, 236, 262, 319, 336, 419, 420, 448, 502, 540, 608, 624, 704, 714, 768, 812, 837, 840, 852, 887, 910, 936, 952, 976, 981, 999, 1009, 1017, 1044, 1067, 1099, 1111, 1114, 1141, 1171, 1189, 1208, 1224, 1260, 1277, 1302, 1326, 1339, 1355, 1422, 1486, 1492, 1530, 1640, 1649, 1731, 2691, 3143, 3162, 3164, 3169, 3173, 3185, 3192, 3204, 3209, 3214, 3240
Zero-point energy: 125.2 kcal/mol
Entropy at 298.15 K (vibrations below 60 cm^-1 counted as 60): 468.7 J/(mol K)
Rotational constants (GHz): 2.142, 0.226, 0.207

25
S[C@@H]1C[C@H]1/C=C/Oc1ccccc1 C11H12OS
S 0.060 -2.485 4.352
C 0.674 -2.700 2.697
C 2.136 -2.528 2.407
C 1.162 -1.455 1.992
C 0.846 -1.267 0.567
C 0.605 -0.072 0.035
O 0.429 0.073 -1.316
C -0.390 1.089 -1.738
C -1.411 1.617 -0.956
C -2.208 2.632 -1.480
C -2.000 3.106 -2.768
C -0.982 2.556 -3.544
C -0.174 1.551 -3.033
H 0.598 -3.592 4.879
H 0.127 -3.405 2.087
H 2.785 -2.318 3.243
H 2.559 -3.141 1.624
H 1.169 -0.557 2.595
H 0.834 -2.138 -0.078
H 0.598 0.847 0.610
H -1.599 1.230 0.034
H -3.003 3.043 -0.874
H -2.627 3.889 -3.168
H -0.814 2.914 -4.549
H 0.624 1.114 -3.617

## S/C=C/[C@@H]1C[C@H]1C1CCC1, C9H14S

Frequencies (harmonic, cm-1): 43, 66, 82, 131, 142, 186, 250, 265, 284, 348, 411, 432, 554, 620, 755, 781, 787, 793, 850, 895, 911, 923, 935, 940, 956, 959, 982, 1016, 1054, 1060, 1076, 1109, 1128, 1142, 1202, 1218, 1226, 1252, 1256, 1259, 1273, 1281, 1287, 1310, 1324, 1385, 1452, 1482, 1491, 1505, 1519, 1670, 2704, 3035, 3052, 3056, 3067, 3112, 3116, 3129, 3131, 3137, 3140, 3144, 3180, 3231
Zero-point energy: 129.4 kcal/mol
Entropy at 298.15 K (vibrations below 60 cm^-1 counted as 60): 435.9 J/(mol K)
Rotational constants (GHz): 3.539, 0.379, 0.363

24
S/C=C/[C@@H]1C[C@H]1C1CCC1 C9H14S
S 2.268 -2.296 -3.954
C 1.153 -1.236 -3.112
C 0.496 -1.495 -1.979
C -0.400 -0.535 -1.296
C -0.280 0.948 -1.512
C 0.139 0.350 -0.196
C -0.671 0.589 1.035
C -0.291 1.760 1.973
C -0.671 0.862 3.171
C -0.497 -0.361 2.244
H 2.182 -3.323 -3.101
H 1.033 -0.288 -3.619
H 0.622 -2.461 -1.501
H -1.405 -0.901 -1.117
H -1.193 1.525 -1.527
H 0.495 1.306 -2.173
H 1.210 0.277 -0.038
H -1.730 0.658 0.772
H -0.812 2.707 1.849
H 0.784 1.936 1.940
H -0.054 0.915 4.065
H -1.714 0.998 3.449
H -1.190 -1.194 2.347
H 0.526 -0.740 2.281

## S/C=C/[C@@H]1C[C@H]1CCl, C6H9ClS

Frequencies (harmonic, cm-1): 45, 79, 127, 128, 187, 263, 304, 327, 366, 418, 547, 739, 774, 794, 822, 834, 895, 939, 958, 972, 997, 1056, 1105, 1116, 1128, 1148, 1227, 1247, 1284, 1295, 1323, 1349, 1446, 1494, 1509, 1668, 2704, 3084, 3132, 3141, 3142, 3145, 3175, 3179, 3236
Zero-point energy: 84.1 kcal/mol
Entropy at 298.15 K (vibrations below 60 cm^-1 counted as 60): 406.0 J/(mol K)
Rotational constants (GHz): 2.233, 0.623, 0.510

17
S/C=C/[C@@H]1C[C@H]1CCl C6H9ClS
S 3.647 -0.313 1.234
C 2.066 -0.107 0.509
C 0.983 0.433 1.073
C -0.319 0.562 0.377
C -1.455 -0.372 0.717
C -0.766 -0.461 -0.620
C -1.507 -0.020 -1.836
Cl -0.375 0.547 -3.107
H 3.356 0.258 2.408
H 2.031 -0.473 -0.510
H 1.038 0.814 2.088
H -0.622 1.579 0.156
H -2.454 0.037 0.746
H -1.256 -1.161 1.426
H -0.116 -1.313 -0.765
H -2.168 0.815 -1.616
H -2.083 -0.827 -2.280

## [SiH3][C@@H]1C[C@H]1/C=C\Br, C5H9BrSi

Frequencies (harmonic, cm-1): 36, 94, 127, 154, 193, 273, 315, 472, 538, 603, 641, 684, 706, 752, 872, 879, 923, 939, 951, 963, 969, 981, 1072, 1077, 1120, 1144, 1220, 1251, 1282, 1325, 1411, 1497, 1676, 2244, 2248, 2254, 3137, 3140, 3145, 3178, 3228, 3236
Zero-point energy: 75.7 kcal/mol
Entropy at 298.15 K (vibrations below 60 cm^-1 counted as 60): 397.2 J/(mol K)
Rotational constants (GHz): 2.929, 0.557, 0.498

16
[SiH3][C@@H]1C[C@H]1/C=C\Br C5H9BrSi
Si 1.976 -0.962 1.096
C 1.019 -0.112 -0.239
C 0.673 1.349 -0.106
C -0.413 0.324 0.058
C -1.411 0.177 -1.006
C -2.679 -0.206 -0.871
Br -3.466 -0.648 0.784
H 1.596 -0.339 2.382
H 1.664 -2.403 1.142
H 3.430 -0.800 0.894
H 1.174 -0.452 -1.256
H 0.660 1.944 -1.008
H 0.994 1.876 0.781
H -0.774 0.155 1.063
H -1.082 0.397 -2.017
H -3.362 -0.300 -1.699

## [SiH3][C@@H]1C[C@H]1/C=C/CCl, C6H11ClSi

Frequencies (harmonic, cm-1): 34, 68, 93, 126, 161, 185, 252, 312, 348, 413, 568, 613, 658, 716, 744, 808, 840, 901, 921, 928, 952, 963, 975, 986, 996, 1070, 1089, 1100, 1128, 1147, 1194, 1227, 1270, 1281, 1329, 1344, 1423, 1492, 1498, 1718, 2240, 2249, 2250, 3091, 3129, 3134, 3140, 3153, 3157, 3176, 3229
Zero-point energy: 94.1 kcal/mol
Entropy at 298.15 K (vibrations below 60 cm^-1 counted as 60): 419.3 J/(mol K)
Rotational constants (GHz): 3.566, 0.462, 0.454

19
[SiH3][C@@H]1C[C@H]1/C=C/CCl C6H11ClSi
Si 2.785 0.892 -0.816
C 1.294 0.399 0.159
C 1.312 -0.905 0.931
C 0.468 -0.777 -0.306
C -1.006 -0.786 -0.180
C -1.781 0.284 0.004
C -3.256 0.188 0.149
Cl -3.770 0.736 1.784
H 3.375 -0.339 -1.385
H 3.791 1.553 0.039
H 2.430 1.810 -1.917
H 0.734 1.191 0.640
H 0.792 -0.918 1.877
H 2.198 -1.523 0.880
H 0.844 -1.314 -1.169
H -1.476 -1.764 -0.233
H -1.351 1.277 0.057
H -3.781 0.831 -0.550
H -3.603 -0.835 0.039